**Bond strengths (calculated, isolated molecules, 298.15 K, ±2 kJ/mol)**

**C#Cc1cc(SC)nc(C=C)n1**

bond	radicals formed	bond dissociation enthalpy (kJ/mol)
C-S	C#Cc1cc([S])nc(C=C)n1 + [CH3]	325
C-S	C#Cc1c[c]nc(C=C)n1 + C[S]	356
C-H	C#Cc1cc(S[CH2])nc(C=C)n1 + [H]	398
C-H	C#Cc1cc(SC)nc([C]=C)n1 + [H]	471
C-H	[CH]=Cc1nc(C#C)cc(SC)n1 + [H]	471
C-C	C#Cc1cc(SC)n[c]n1 + [CH]=C	481
C-H	C#Cc1[c]c(SC)nc(C=C)n1 + [H]	484
C-C	[C]#C + C=Cc1n[c]cc(SC)n1	554
C-H	[C]#Cc1cc(SC)nc(C=C)n1 + [H]	560

**C#Cc1cc(SC)nc([N+](=O)[O-])n1**

bond	radicals formed	bond dissociation enthalpy (kJ/mol)
C-N	C#Cc1cc(SC)n[c]n1 + O=[N+][O-]	268
C-S	C#Cc1cc([S])nc([N+](=O)[O-])n1 + [CH3]	333
C-S	C#Cc1c[c]nc([N+](=O)[O-])n1 + C[S]	370
C-H	C#Cc1cc(S[CH2])nc([N+](=O)[O-])n1 + [H]	401
C-H	C#Cc1[c]c(SC)nc([N+](=O)[O-])n1 + [H]	488
C-C	[C]#C + CSc1c[c]nc([N+](=O)[O-])n1	561
C-H	[C]#Cc1cc(SC)nc([N+](=O)[O-])n1 + [H]	562

**C#Cc1nc(C=C)cc(C(C)=O)n1**

bond	radicals formed	bond dissociation enthalpy (kJ/mol)
C-C	C#Cc1nc([C]=O)cc(C=C)n1 + [CH3]	376
C-C	C#Cc1n[c]cc(C=C)n1 + C[C]=O	388
C-H	C#Cc1nc(C=C)cc(C([CH2])=O)n1 + [H]	399
C-H	C#Cc1nc([C]=C)cc(C(C)=O)n1 + [H]	448
C-H	[CH]=Cc1cc(C(C)=O)nc(C#C)n1 + [H]	468
C-C	C#Cc1n[c]cc(C(C)=O)n1 + [CH]=C	475
C-H	C#Cc1nc(C=C)[c]c(C(C)=O)n1 + [H]	486
C-C	[C]#C + C=Cc1cc(C(C)=O)n[c]n1	557
C-H	[C]#Cc1nc(C=C)cc(C(C)=O)n1 + [H]	560

**C#Cc1nc(O)cc(CN)n1**

bond	radicals formed	bond dissociation enthalpy (kJ/mol)
C-H	C#Cc1nc(O)cc([CH]N)n1 + [H]	317
C-N	C#Cc1nc([CH2])cc(O)n1 + [NH2]	320
C-C	C#Cc1n[c]cc(O)n1 + [CH2]N	394
N-H	C#Cc1nc(O)cc(C[NH])n1 + [H]	417
O-H	C#Cc1nc([O])cc(CN)n1 + [H]	438
C-H	C#Cc1nc(O)[c]c(CN)n1 + [H]	486
C-O	C#Cc1n[c]cc(CN)n1 + [OH]	487
C-C	[C]#C + NCc1cc(O)n[c]n1	557
C-H	[C]#Cc1nc(O)cc(CN)n1 + [H]	560

**C#Cc1nc(O)cc(SC)n1**

bond	radicals formed	bond dissociation enthalpy (kJ/mol)
C-S	C#Cc1nc(O)cc([S])n1 + [CH3]	325
C-S	C#Cc1n[c]cc(O)n1 + C[S]	361
C-H	C#Cc1nc(O)cc(S[CH2])n1 + [H]	399
O-H	C#Cc1nc([O])cc(SC)n1 + [H]	432
C-O	C#Cc1n[c]cc(SC)n1 + [OH]	487
C-H	C#Cc1nc(O)[c]c(SC)n1 + [H]	489
C-C	[C]#C + CSc1cc(O)n[c]n1	557
C-H	[C]#Cc1nc(O)cc(SC)n1 + [H]	560

**C#Cc1nc(OC(C)=O)cc(C(C)=O)n1**

bond	radicals formed	bond dissociation enthalpy (kJ/mol)
C-O	C#Cc1nc([O])cc(C(C)=O)n1 + C[C]=O	364
C-C	C#Cc1nc([C]=O)cc(OC(C)=O)n1 + [CH3]	376
C-C	C#Cc1nc(O[C]=O)cc(C(C)=O)n1 + [CH3]	390
C-C	C#Cc1n[c]cc(OC(C)=O)n1 + C[C]=O	391
C-H	C#Cc1nc(OC(C)=O)cc(C([CH2])=O)n1 + [H]	400
C-O	C#Cc1n[c]cc(C(C)=O)n1 + CC([O])=O	411
C-H	C#Cc1nc(OC([CH2])=O)cc(C(C)=O)n1 + [H]	412
C-H	C#Cc1nc(OC(C)=O)[c]c(C(C)=O)n1 + [H]	490
C-C	[C]#C + CC(=O)Oc1cc(C(C)=O)n[c]n1	559
C-H	[C]#Cc1nc(OC(C)=O)cc(C(C)=O)n1 + [H]	561